## Vibrations (calculated, gas phase, harmonic)

### CCC[C@@H](N)CNC(C)=O, C7H16N2O

Harmonic vibrations (cm^-1): 42, 47, 62, 76, 109, 150, 199, 244, 258, 289, 323, 344, 398, 432, 499, 530, 616, 634, 659, 751, 845, 853, 894, 908, 940, 995, 1010, 1020, 1060, 1087, 1087, 1107, 1144, 1168, 1227, 1252, 1278, 1296, 1314, 1352, 1383, 1391, 1408, 1409, 1420, 1438, 1481, 1490, 1494, 1497, 1508, 1512, 1524, 1557, 1656, 1738, 2997, 3012, 3029, 3032, 3042, 3057, 3069, 3082, 3106, 3116, 3132, 3143, 3145, 3496, 3581, 3637
Zero-point energy: 147.4 kcal/mol
Entropy at 298.15 K (vibrations below 60 cm^-1 counted as 60): 460.5 J/(mol K)
Rotational constants (GHz): 1.633, 0.886, 0.685

### CCC[C@@H](N)CS, C5H13NS

Harmonic vibrations (cm^-1): 71, 82, 127, 139, 220, 244, 258, 314, 346, 357, 463, 518, 731, 746, 783, 856, 900, 919, 927, 1008, 1025, 1068, 1111, 1127, 1176, 1224, 1252, 1272, 1293, 1316, 1340, 1386, 1403, 1417, 1427, 1458, 1481, 1499, 1508, 1515, 1657, 2709, 2959, 3017, 3027, 3036, 3055, 3065, 3076, 3110, 3117, 3125, 3499, 3581
Zero-point energy: 112.0 kcal/mol
Entropy at 298.15 K (vibrations below 60 cm^-1 counted as 60): 399.0 J/(mol K)
Rotational constants (GHz): 6.438, 0.789, 0.735